Computed geometry (gas phase, Å, at the energy minimum)

45
C14H26N2O3
C 1.232 0.336 0.699
C -0.744 -0.149 -2.740
H 0.485 0.019 3.341
O -0.617 2.448 2.696
C -1.126 1.806 1.535
C -1.500 -2.166 -0.036
N 3.931 0.352 -1.117
H 0.797 0.545 -4.060
H -3.594 -2.394 -0.658
H -2.187 2.051 1.411
H -2.431 -2.446 -1.974
H -1.862 -2.100 0.990
H 0.360 -1.420 -0.835
H -1.110 -0.609 3.757
H -0.823 -1.179 -3.098
H -0.578 2.193 0.681
O 5.023 1.207 -1.320
O 1.600 -0.684 -2.609
H 0.867 1.252 -2.445
H 2.439 -0.277 -2.353
N 0.019 -0.433 0.926
H 4.228 0.809 0.851
H 1.388 1.008 1.546
C 2.462 -0.560 0.534
C -0.954 0.276 1.755
H 2.666 -1.066 1.477
C 3.644 0.254 0.120
H 1.150 0.977 -0.191
H -1.019 -3.138 -0.135
H -3.173 -0.000 -0.313
C -1.237 -0.045 -1.292
H 5.171 1.144 -2.266
H 2.270 -1.315 -0.225
H -1.917 -0.203 1.597
H -2.000 1.657 4.019
H -1.096 0.991 -0.975
C -2.657 -1.970 -1.018
H -3.293 -0.139 -2.064
C -0.933 1.579 3.774
C -0.586 0.198 3.249
H -0.349 1.891 4.636
H -1.410 0.452 -3.366
C -2.713 -0.453 -1.195
C -0.504 -1.019 -0.313
C 0.678 0.323 -2.995

Structure: OCC[C@H]1CCC[C@@H]1N(CC/C=N/O)[C@H]1CCOC1

28
C13H11NO2S
H -0.330 3.522 3.150
C -0.513 -3.357 -1.880
O 2.974 5.154 1.985
C 2.028 2.920 0.785
N 1.921 4.732 2.441
H 1.991 1.308 -0.614
H 1.586 -3.237 -2.160
C 1.484 1.779 0.216
C -1.815 -1.572 -0.620
C -0.657 -2.113 -1.124
H -1.561 -5.031 -2.700
C 0.157 3.024 2.326
C -1.611 -0.351 0.069
H 0.747 -4.713 -2.886
C 0.672 -3.789 -2.332
C -1.775 -4.134 -2.124
H -2.239 -4.429 -1.183
H -2.407 0.231 0.508
C -0.370 1.879 1.753
C 0.280 1.242 0.688
S 0.692 -1.106 -0.741
C -0.297 0.041 0.087
H 2.953 3.344 0.429
O 1.309 5.241 3.368
C 1.352 3.526 1.832
H -2.502 -3.535 -2.675
H -2.782 -2.033 -0.747
H -1.285 1.460 2.148

Structure: C=C(C)c1ccc(-c2ccc([N+](=O)[O-])cc2)s1

34
C10H16N6S2
C 0.791 0.409 1.916
H -2.155 -2.092 0.348
N -0.668 0.076 -0.769
S 2.239 1.736 0.614
H -0.910 2.499 -3.881
N 0.945 2.521 1.284
C 0.126 -0.733 2.604
C -1.674 -0.031 0.175
C -0.148 2.767 -3.141
H 1.254 -3.777 1.905
C -1.803 -1.281 0.988
H 0.469 -0.020 -3.555
C -2.494 1.047 0.273
S -2.017 2.271 -0.841
C 1.550 -2.993 1.205
H -0.637 -0.329 3.268
N 1.906 0.276 1.219
N 0.251 1.672 1.969
C 1.036 0.622 -2.873
H 0.592 -1.662 -0.027
C -0.520 -1.784 1.660
H -2.562 -1.108 1.753
H 0.870 -1.239 3.218
H 1.452 0.001 -2.086
C -0.712 1.240 -1.360
H 1.844 1.103 -3.420
N 0.359 -2.363 0.666
H -0.519 3.596 -2.541
H -0.823 -2.603 2.320
N 0.205 1.656 -2.284
H 2.100 -3.466 0.394
H -3.325 1.195 0.940
H 2.232 -2.308 1.721
H 0.746 3.103 -3.661

Structure: CN[C@H](Cc1csc(N(C)C)n1)Cc1nnsn1

37
C11H19NO2S4
H -3.766 1.455 -2.135
H -3.542 -1.060 -0.731
C -1.972 1.724 -0.931
H -3.126 1.084 1.374
S 2.475 0.063 -0.030
H -0.226 1.732 -2.220
O 0.470 -2.402 -0.884
H 3.679 -0.879 2.544
H 4.179 -0.753 -1.440
H -0.133 -0.008 -1.306
H 1.098 -0.312 1.831
H 2.195 -3.014 0.951
H -0.128 3.941 -0.160
O -0.872 -2.098 1.189
C 3.584 -1.213 -0.654
H 1.640 -2.499 2.535
C 1.465 -0.977 1.051
N -0.715 -0.306 -0.534
H -2.514 2.488 -0.366
C 0.089 2.904 -0.407
C -0.788 2.414 -1.578
H -2.572 -0.596 1.397
S 4.742 -1.821 0.599
C 2.198 -2.182 1.655
H 4.038 -2.602 2.700
S 0.006 -1.579 0.189
H -2.536 0.222 -2.391
H 2.992 -2.018 -1.081
C -3.004 0.856 -1.640
C -1.413 0.791 0.149
H 1.150 2.809 -0.620
H -4.624 0.244 -0.276
H -1.091 3.253 -2.202
C -3.584 -0.003 -0.477
C 3.632 -1.841 2.036
C -2.706 0.280 0.772
S -0.319 1.902 1.090

Structure: O=S(=O)(N[C@]12CCC[C@@H]1CCS2)[C@H]1CCSCS1

37
C11H19NO2S4
H 0.604 -1.812 3.458
C -3.537 0.791 -1.726
H -1.318 -1.183 -3.542
H 3.740 1.592 2.196
C 2.073 2.629 1.178
H -3.876 0.353 -0.786
H -1.688 -1.047 -0.504
H 2.270 3.436 1.881
O 1.077 -0.489 -2.532
C 2.953 1.378 1.476
C 0.705 0.653 1.141
C 2.112 -1.128 2.026
S -4.097 -0.205 -3.112
S -0.541 -0.435 1.857
C -1.287 -0.686 -1.452
C 1.940 0.373 2.004
H 2.287 3.024 0.185
H 3.422 1.007 0.566
H 2.412 -1.490 1.044
H 1.163 1.223 -0.841
H -3.627 -2.118 -1.750
C -3.228 -1.731 -2.690
C 0.590 2.166 1.291
H -0.066 2.614 0.546
H 1.651 0.690 3.012
C -1.714 -1.582 -2.610
H 0.513 -2.617 1.875
C 0.719 -1.681 2.384
O 0.736 -2.068 -0.645
H -3.985 1.776 -1.835
N 0.987 0.396 -0.288
S -1.751 1.053 -1.651
S 0.496 -0.805 -1.266
H -3.492 -2.435 -3.478
H 0.188 2.387 2.277
H -1.279 -2.572 -2.447
H 2.848 -1.456 2.759

Structure: O=S(=O)(N[C@]12CCC[C@@H]1CCS2)[C@@H]1CCSCS1

23
C9H9FN2O2
C -0.088 -3.963 0.038
C 0.282 0.508 0.293
H -2.423 2.255 -1.849
H 2.599 1.251 1.113
C -0.648 -0.249 -0.417
C -1.665 1.772 -1.250
C 0.232 1.899 0.218
O 0.990 3.956 1.131
C -0.743 2.535 -0.544
H -0.763 3.614 -0.566
H 0.761 -4.440 -0.447
H 1.002 -0.005 0.907
N 2.325 2.161 1.428
N -0.666 -1.655 -0.384
O 1.201 -2.166 0.855
H -2.340 -0.205 -1.740
C 1.204 2.771 0.956
H -1.411 -2.110 -0.886
F -1.218 -4.176 -0.736
C 0.219 -2.488 0.213
C -1.619 0.387 -1.191
H 3.019 2.755 1.842
H -0.249 -4.406 1.018

Structure: NC(=O)c1cccc(NC(=O)CF)c1